Deprotonation enthalpies of C=CCOC(=O)COO (calculated, isolated molecules, 298.15 K, ±2 kJ/mol):

ion formed	atom	deprotonation enthalpy (kJ/mol)
C=CCOC(=O)CO[O-]	O	1522.2